# Effects of one substituent (calculated, gas phase, 298.15 K, machine-learned potential, ±2 kJ/mol)

## Deprotonation enthalpy

substituent: molecule; product; deprotonation enthalpy (kJ/mol)
- nitro: CC(C)N1CCC([N+](=O)[O-])CC1; CC(C)N1CC[C-]([N+](=O)[O-])CC1; 1490
- acetyl: CC(=O)C1CCN(C(C)C)CC1; CC(=O)[C-]1CCN(C(C)C)CC1; 1535
- cyano: CC(C)N1CCC(C#N)CC1; CC(C)N1CC[C-](C#N)CC1; 1570
- carboxy: CC(C)N1CCC(C(=O)O)CC1; CC(C)N1CC[C-](C(=O)O)CC1; 1537
- methylsulfonyl: CC(C)N1CCC(S(C)(=O)=O)CC1; CC(C)N1CC[C-](S(C)(=O)=O)CC1; 1541
- methoxycarbonyl: COC(=O)C1CCN(C(C)C)CC1; COC(=O)[C-]1CCN(C(C)C)CC1; 1550
- carbamoyl: CC(C)N1CCC(C(N)=O)CC1; CC(C)N1CC[C-](C(N)=O)CC1; 1563
- formyl: CC(C)N1CCC(C=O)CC1; CC(C)N1CC[C-](C=O)CC1; 1516

- vinyl: C#CCNS(=O)(=O)CC=C; C#CC[N-]S(=O)(=O)CC=C; 1431
- ethyl: C#CCNS(=O)(=O)CCC; C#CC[N-]S(=O)(=O)CCC; 1433
- phenyl: C#CCNS(=O)(=O)Cc1ccccc1; C#CC[N-]S(=O)(=O)Cc1ccccc1; 1425
- cyano: C#CCNS(=O)(=O)CC#N; C#CC[N-]S(=O)(=O)CC#N; 1385
- trifluoromethyl: C#CCNS(=O)(=O)CC(F)(F)F; C#CC[N-]S(=O)(=O)CC(F)(F)F; 1399
- bromo: C#CCNS(=O)(=O)CBr; C#CC[N-]S(=O)(=O)CBr; 1408
- isopropyl: C#CCNS(=O)(=O)CC(C)C; C#CC[N-]S(=O)(=O)CC(C)C; 1426
- mercapto: C#CCNS(=O)(=O)CS; C#CC[N-]S(=O)(=O)CS; 1416
- methoxy: C#CCNS(=O)(=O)COC; C#CC[N-]S(=O)(=O)COC; 1431
- ethynyl: C#CCNS(=O)(=O)CC#C; C#CC[N-]S(=O)(=O)CC#C; 1419
- nitro: C#CCNS(=O)(=O)C[N+](=O)[O-]; C#CC[N-]S(=O)(=O)C[N+](=O)[O-]; 1381
- methylthio: C#CCNS(=O)(=O)CSC; C#CC[N-]S(=O)(=O)CSC; 1429
- methoxycarbonyl: C#CCNS(=O)(=O)CC(=O)OC; C#CC[N-]S(=O)(=O)CC(=O)OC; 1423
- acetoxy: C#CCNS(=O)(=O)COC(C)=O; C#CC[N-]S(=O)(=O)COC(C)=O; 1418
- hydroxy: C#CCNS(=O)(=O)CO; C#CC[N-]S(=O)(=O)CO; 1405
- carboxy: C#CCNS(=O)(=O)CC(=O)O; C#CC[N-]S(=O)(=O)CC(=O)O; 1374
- amino: C#CCNS(=O)(=O)CN; C#CC[N-]S(=O)(=O)CN; 1420
- carbamoyl: C#CCNS(=O)(=O)CC(N)=O; C#CC[N-]S(=O)(=O)CC(N)=O; 1397
- chloro: C#CCNS(=O)(=O)CCl; C#CC[N-]S(=O)(=O)CCl; 1410
- methylsulfonyl: C#CCNS(=O)(=O)CS(C)(=O)=O; C#CC[N-]S(=O)(=O)CS(C)(=O)=O; 1381
- hydroxymethyl: C#CCNS(=O)(=O)CCO; C#CC[N-]S(=O)(=O)CCO; 1403
- benzyl: C#CCNS(=O)(=O)CCc1ccccc1; C#CC[N-]S(=O)(=O)CCc1ccccc1; 1420
- fluoro: C#CCNS(=O)(=O)CF; C#CC[N-]S(=O)(=O)CF; 1414
- tert-butyl: C#CCNS(=O)(=O)CC(C)(C)C; C#CC[N-]S(=O)(=O)CC(C)(C)C; 1428
- dimethylamino: C#CCNS(=O)(=O)CN(C)C; C#CC[N-]S(=O)(=O)CN(C)C; 1427
- aminomethyl: C#CCNS(=O)(=O)CCN; C#CC[N-]S(=O)(=O)CCN; 1432
- cyclopropyl: C#CCNS(=O)(=O)CC1CC1; C#CC[N-]S(=O)(=O)CC1CC1; 1429
- acetyl: C#CCNS(=O)(=O)CC(C)=O; C#CC[N-]S(=O)(=O)CC(C)=O; 1410
- H: C#CCNS(C)(=O)=O; C#CC[N-]S(C)(=O)=O; 1434
- methyl: C#CCNS(=O)(=O)CC; C#CC[N-]S(=O)(=O)CC; 1434
- formyl: C#CCNS(=O)(=O)CC=O; C#CC[N-]S(=O)(=O)CC=O; 1400
- acetamido: C#CCNS(=O)(=O)CNC(C)=O; C#CC[N-]S(=O)(=O)CNC(C)=O; 1406

## Proton affinity

substituent: molecule; product; proton affinity (kJ/mol)
- fluoro: O=[N+]([O-])c1c[nH]c(F)n1; O=[N+]([O-])c1c[nH]c(F)[nH+]1; 836
- H: O=[N+]([O-])c1c[nH]cn1; O=[N+]([O-])c1c[nH]c[nH+]1; 875
- carboxy: O=C(O)c1nc([N+](=O)[O-])c[nH]1; O=C(O)c1[nH]cc([N+](=O)[O-])[nH+]1; 853
- methoxycarbonyl: COC(=O)c1nc([N+](=O)[O-])c[nH]1; COC(=O)c1[nH]cc([N+](=O)[O-])[nH+]1; 875
- mercapto: O=[N+]([O-])c1c[nH]c(S)n1; O=[N+]([O-])c1c[nH]c(S)[nH+]1; 876
- tert-butyl: CC(C)(C)c1nc([N+](=O)[O-])c[nH]1; CC(C)(C)c1[nH]cc([N+](=O)[O-])[nH+]1; 916
- cyclopropyl: O=[N+]([O-])c1c[nH]c(C2CC2)n1; O=[N+]([O-])c1c[nH]c(C2CC2)[nH+]1; 908
- trifluoromethyl: O=[N+]([O-])c1c[nH]c(C(F)(F)F)n1; O=[N+]([O-])c1c[nH]c(C(F)(F)F)[nH+]1; 832
- dimethylamino: CN(C)c1nc([N+](=O)[O-])c[nH]1; CN(C)c1[nH]cc([N+](=O)[O-])[nH+]1; 933
- carbamoyl: NC(=O)c1nc([N+](=O)[O-])c[nH]1; NC(=O)c1[nH]cc([N+](=O)[O-])[nH+]1; 843
- chloro: O=[N+]([O-])c1c[nH]c(Cl)n1; O=[N+]([O-])c1c[nH]c(Cl)[nH+]1; 857
- isopropyl: CC(C)c1nc([N+](=O)[O-])c[nH]1; CC(C)c1[nH]cc([N+](=O)[O-])[nH+]1; 910
- formyl: O=Cc1nc([N+](=O)[O-])c[nH]1; O=Cc1[nH]cc([N+](=O)[O-])[nH+]1; 837
- methylsulfonyl: CS(=O)(=O)c1nc([N+](=O)[O-])c[nH]1; CS(=O)(=O)c1[nH]cc([N+](=O)[O-])[nH+]1; 842
- methoxy: COc1nc([N+](=O)[O-])c[nH]1; COc1[nH]cc([N+](=O)[O-])[nH+]1; 884
- phenyl: O=[N+]([O-])c1c[nH]c(-c2ccccc2)n1; O=[N+]([O-])c1c[nH]c(-c2ccccc2)[nH+]1; 911
- methylthio: CSc1nc([N+](=O)[O-])c[nH]1; CSc1[nH]cc([N+](=O)[O-])[nH+]1; 893
- acetamido: CC(=O)Nc1nc([N+](=O)[O-])c[nH]1; CC(=O)Nc1[nH]cc([N+](=O)[O-])[nH+]1; 890
- ethyl: CCc1nc([N+](=O)[O-])c[nH]1; CCc1[nH]cc([N+](=O)[O-])[nH+]1; 908
- nitro: O=[N+]([O-])c1c[nH]c([N+](=O)[O-])n1; O=[N+]([O-])c1c[nH]c([N+](=O)[O-])[nH+]1; 808
- hydroxymethyl: O=[N+]([O-])c1c[nH]c(CO)n1; O=[N+]([O-])c1c[nH]c(CO)[nH+]1; 896
- aminomethyl: NCc1nc([N+](=O)[O-])c[nH]1; NCc1[nH]cc([N+](=O)[O-])[nH+]1; 911
- methyl: Cc1nc([N+](=O)[O-])c[nH]1; Cc1[nH]cc([N+](=O)[O-])[nH+]1; 899
- cyano: N#Cc1nc([N+](=O)[O-])c[nH]1; N#Cc1[nH]cc([N+](=O)[O-])[nH+]1; 817
- hydroxy: O=[N+]([O-])c1c[nH]c(O)n1; O=[N+]([O-])c1c[nH]c(O)[nH+]1; 862
- amino: Nc1nc([N+](=O)[O-])c[nH]1; Nc1[nH]cc([N+](=O)[O-])[nH+]1; 905
- benzyl: O=[N+]([O-])c1c[nH]c(Cc2ccccc2)n1; O=[N+]([O-])c1c[nH]c(Cc2ccccc2)[nH+]1; 917
- ethynyl: C#Cc1nc([N+](=O)[O-])c[nH]1; C#Cc1[nH]cc([N+](=O)[O-])[nH+]1; 880
- acetoxy: CC(=O)Oc1nc([N+](=O)[O-])c[nH]1; CC(=O)Oc1[nH]cc([N+](=O)[O-])[nH+]1; 890
- bromo: O=[N+]([O-])c1c[nH]c(Br)n1; O=[N+]([O-])c1c[nH]c(Br)[nH+]1; 864
- vinyl: C=Cc1nc([N+](=O)[O-])c[nH]1; C=Cc1[nH]cc([N+](=O)[O-])[nH+]1; 895
- acetyl: CC(=O)c1nc([N+](=O)[O-])c[nH]1; CC(=O)c1[nH]cc([N+](=O)[O-])[nH+]1; 854